Geometry, computed (isolated molecules, Å, at the energy minimum):

**C=C(C)CC(=O)/N=C/S(C)(=O)=O, C7H11NO3S**

23
C=C(C)CC(=O)/N=C/S(C)(=O)=O C7H11NO3S
C 0.9750 -2.9263 -0.8045
H 1.6660 -0.3648 1.4225
C -0.3805 -0.9568 1.2394
H 1.3303 -2.0853 1.7497
C 1.0990 -1.2379 1.1062
H -0.0832 -3.1017 -0.6033
C 1.9516 -0.6590 -1.1471
C -1.4207 3.2198 0.8956
H -1.2814 -0.0211 -1.0359
H 2.2377 0.3198 -0.7870
O -2.9308 2.3376 -1.0417
H 2.1383 -0.8803 -2.1886
H -0.4011 3.1456 1.2584
O -0.5407 2.8073 -1.5257
C -1.1415 0.6742 -0.2065
H -1.6718 4.2493 0.6498
H 1.5279 -3.6969 -0.2652
H -2.1276 2.8083 1.6086
S -1.5609 2.3532 -0.6285
H 1.1558 -3.0500 -1.8695
N -0.7222 0.3905 0.9478
O -1.2113 -1.7622 1.5666
C 1.3922 -1.5635 -0.3408

Rotational constants (GHz): 1.443, 0.463, 0.410

**O=C(O)/C=C\C(F)F, C4H4F2O2**

12
O=C(O)/C=C\C(F)F C4H4F2O2
H -0.7008 -0.9144 -1.3629
C 0.3885 0.6093 0.6675
H 0.8170 1.3339 1.3439
C 0.1778 -0.7415 1.2390
O -0.2933 -1.7021 0.6845
O 0.5943 -0.7741 2.5190
H 0.4316 -1.6717 2.8360
F -1.6535 0.6897 -2.0742
C 0.0935 0.9687 -0.5830
H 0.2888 1.9847 -0.9024
C -0.4972 0.1084 -1.6523
F 0.3534 0.1093 -2.7152

Rotational constants (GHz): 4.604, 1.038, 0.999

**NC(=O)[C@@H]1CC(=O)N(CO)C1, C6H10N2O3**

21
NC(=O)[C@@H]1CC(=O)N(CO)C1 C6H10N2O3
H 2.0548 -1.9075 1.1601
C -0.3462 -0.3623 -1.7572
H -2.5897 0.9007 1.3369
O 0.0834 -2.4284 -0.4899
H 2.2156 -0.2480 1.7904
C 1.5376 -0.9683 1.3433
H -1.3480 -0.6976 -2.0093
H 0.8270 1.5528 0.6928
H 0.2723 -0.4136 -2.6541
N -1.7184 0.7562 0.8596
O -2.4831 1.9584 -0.8915
C 0.2666 -1.2428 -0.6883
H 1.8320 1.3253 -0.7446
N 1.0635 -0.4505 0.0907
H -1.0024 0.2106 1.3118
O 0.4727 -1.1605 2.2561
C -0.2960 1.0390 -1.1230
H -0.2160 1.8254 -1.8670
C 0.9448 0.9682 -0.2193
H 0.0238 -1.9653 1.9763
C -1.5943 1.3082 -0.3739

Rotational constants (GHz): 1.788, 0.888, 0.787

**CC(C)(CC#N)c1ccc2c(O)cccc2c1, C15H15NO**

32
CC(C)(CC#N)c1ccc2c(O)cccc2c1 C15H15NO
C 1.1534 -0.0949 4.2128
C -0.0215 1.9590 2.4301
H -1.4150 0.0640 3.7236
C -0.0660 0.4647 2.0963
C -1.4339 -1.5674 -3.6451
C 0.4545 -0.0954 -2.1878
C 1.1300 -0.2603 2.7594
H -0.1095 2.1084 3.5062
H -0.1707 -1.1721 -5.3610
H -1.7159 -0.8771 0.3151
H -2.2270 0.3490 2.1849
H -2.1501 -2.1346 -4.2224
H 0.9069 2.4222 2.0993
H 1.9373 1.3691 0.4833
C -0.8405 -0.4464 -0.1500
C -1.3611 -0.1196 2.6511
O 1.7234 0.2550 -4.1489
C 1.3920 0.6358 -1.4211
C -0.3076 -1.0223 -4.2973
C -0.6797 -0.6448 -1.5456
C 1.2040 0.8038 -0.0757
C 0.6143 -0.3001 -3.5829
H 2.2570 1.0564 -1.9120
H -0.8482 2.4726 1.9410
H -1.4213 -1.1962 2.4903
H 1.7246 0.0513 -5.0865
H -2.4874 -1.8019 -1.8028
C -1.6232 -1.3842 -2.3009
H 2.0726 0.1146 2.3622
H 1.0820 -1.3259 2.5321
N 1.1529 0.0570 5.3591
C 0.0739 0.2600 0.5931

Rotational constants (GHz): 1.245, 0.234, 0.211

**C#CC[C@@H]1C[C@@H]1/C=C\CF, C9H11F**

21
C#CC[C@@H]1C[C@@H]1/C=C\CF C9H11F
C 0.6194 -1.5453 1.3761
H -0.4553 -1.8207 3.3533
C 0.3191 -1.1470 -1.0398
C 0.2554 1.3902 -0.4615
C 0.0408 -1.6895 2.4239
C -0.2061 0.2488 -1.2941
H 0.3814 -0.7136 -3.2231
C -1.6533 1.3119 1.1535
H 0.0158 2.7296 1.1286
H 1.9909 -0.5447 0.1565
H 1.8914 -2.2739 -0.1165
H -1.2397 0.2967 -1.6091
H -1.5019 0.9527 2.1710
H 1.7617 -0.0071 -2.2668
C -0.3926 1.8773 0.6003
C 0.7517 -0.3950 -2.2610
F -2.6319 2.3043 1.2100
H -2.0391 0.4956 0.5468
H -0.3934 -1.9471 -1.1888
C 1.2958 -1.3827 0.0880
H 1.1902 1.8597 -0.7473

Rotational constants (GHz): 1.621, 0.954, 0.678

**C#CC[C@@H]1C[C@H]1/C=C/CF, C9H11F**

21
C#CC[C@@H]1C[C@H]1/C=C/CF C9H11F
C 0.4446 -0.1308 0.0474
H -0.3217 -2.1123 -0.4511
C 2.2152 1.8095 -1.4073
F -3.5254 -2.3091 1.2736
C -0.4295 -1.3026 0.2653
H 4.3840 1.9496 -0.7634
H -1.1032 0.9528 -1.0713
H -1.4627 -0.6599 1.9830
H 1.0375 1.7739 0.9958
H 0.7571 1.1584 -2.7491
H -0.6907 1.2925 1.3339
C -2.1772 -2.6504 1.3855
C 3.3666 1.8800 -1.0579
H 0.4306 2.7104 -2.0021
H -2.0552 -3.1141 2.3643
H -1.9551 -3.3806 0.6085
C -1.3284 -1.4383 1.2416
H 1.4911 -0.3608 -0.1114
C 0.8131 1.7067 -1.8068
C -0.0653 1.0275 -0.7747
C 0.1745 1.1976 0.6961

Rotational constants (GHz): 4.357, 0.465, 0.453